Calculated electron affinities of radicals (isolated molecules, 298.15 K, from a machine-learned potential, ±0.5 kcal/mol)

| radical | anion | electron affinity (kcal/mol) |
| --- | --- | --- |
| [CH2]C(=O)NCCC(Cl)P(C)C | [CH2-]C(=O)NCCC(Cl)P(C)C | 41.4 |
| [CH2]C(=O)NC(Cl)CCC(F)F | [CH2-]C(=O)NC(Cl)CCC(F)F | 53.0 |
| CC(=O)[N]CCC(Cl)P(C)C | CC(=O)[N-]CCC(Cl)P(C)C | 68.9 |
| CC(=O)[N]C(Cl)CCC(C)(C)C | CC(=O)[N-]C(Cl)CCC(C)(C)C | 75.5 |
| CC(=O)[N]C(Cl)CCC(F)F | CC(=O)[N-]C(Cl)CCC(F)F | 82.4 |